# Conformers of CC(=O)NCC(C)(C)C(=O)O, calculated (gas phase, atoms numbered as in the SMILES, hydrogens last, from a machine-learned potential, ±0.004 eV)

{"conformer": "1", "shape": "C1-C2-N4-C5 -179°; C2-N4-C5-C6 -103°; N4-C5-C6-C7 59°; C5-C6-C9-O10 1°; C6-C9-O11-H24 180°", "delta_e_ev": 0.000}
{"conformer": "2", "shape": "C1-C2-N4-C5 174°; C2-N4-C5-C6 -100°; N4-C5-C6-C7 46°; C5-C6-C9-O10 -132°; C6-C9-O11-H24 179°", "delta_e_ev": 0.098}
{"conformer": "3", "shape": "C1-C2-N4-C5 -176°; C2-N4-C5-C6 -100°; N4-C5-C6-C7 -60°; C5-C6-C9-O10 9°; C6-C9-O11-H24 -179°", "delta_e_ev": 0.138}